Conformers of C=C(C#N)[C@]12CCCC[C@H](S(C)(=O)=O)[C@H]1COS2, calculated (gas phase, atoms numbered as in the SMILES, hydrogens last, machine-learned potential, ±0.004 eV)

conformer: shape | relative energy (eV)
1: C1-C2-C5-C6 130°; C9-C10-S11-C12 62° | 0.000
2: C1-C2-C5-C6 -32°; C9-C10-S11-C12 -58° | 0.002
3: C1-C2-C5-C6 136°; C9-C10-S11-C12 -68° | 0.029
4: C1-C2-C5-C6 129°; C9-C10-S11-C12 177° | 0.059
5: C1-C2-C5-C6 -117°; C9-C10-S11-C12 67° | 0.079